## Calculated conformers (gas phase, atoms numbered as in the SMILES, hydrogens last, ±0.4 kJ/mol)

### CC(C)(C)c1csc(S)n1

conformer: shape | relative energy (kJ/mol)
- 1: C1-C2-C5-C6 120°; S7-C8-S9-H21 -179° | 0.0
- 2: C1-C2-C5-C6 0°; S7-C8-S9-H21 1° | 1.1
- 3: C1-C2-C5-C6 -180°; S7-C8-S9-H21 179° | 9.8
- 4: C1-C2-C5-C6 179°; S7-C8-S9-H21 -1° | 11.0

### CC(C)(C)c1nc(C(=O)O)cs1

- 1: C1-C2-C5-N6 16°; N6-C7-C8-O9 -180°; C7-C8-O10-H22 0°; hydrogen bond O10-H···N6 2.07 Å | 0.0
- 2: C1-C2-C5-N6 120°; N6-C7-C8-O9 180°; C7-C8-O10-H22 -180° | 7.6
- 3: C1-C2-C5-N6 120°; N6-C7-C8-O9 0°; C7-C8-O10-H22 180° | 9.5

### CC(C)(C)c1nc(CN)cs1

- 1: C1-C2-C5-N6 60°; N6-C7-C8-N9 -168°; C7-C8-N9-H23 -171° | 0.0
- 2: C1-C2-C5-N6 119°; N6-C7-C8-N9 58°; C7-C8-N9-H23 59° | 0.2
- 3: C1-C2-C5-N6 173°; N6-C7-C8-N9 -59°; C7-C8-N9-H23 171° | 1.9
- 4: C1-C2-C5-N6 111°; N6-C7-C8-N9 -168°; C7-C8-N9-H23 -170° | 2.1
- 5: C1-C2-C5-N6 8°; N6-C7-C8-N9 72°; C7-C8-N9-H23 65° | 10.6